Electron affinities of radicals, calculated (isolated molecules, 298.15 K, ±0.5 kcal/mol)

radical: anion | electron affinity (kcal/mol)
- FC1=N[N]CC1: FC1=N[N-]CC1 | 27.7
- FC(F)(F)OC1=N[N]CC1: FC(F)(F)OC1=N[N-]CC1 | 37.8
- FC(F)(F)c1ccc(C2=N[N]CC2)cc1: FC(F)(F)c1ccc(C2=N[N-]CC2)cc1 | 47.0